**Geometry (computed, isolated molecules, Å, at the energy minimum)**

COc1csnc1C#N, C5H4N2OS

Rotational constants (GHz): 1.669, 1.502, 0.794

13
COc1csnc1C#N
N 1.570 -1.538 1.387
C 0.355 -1.318 0.916
H 1.589 1.462 -0.469
C -0.708 -2.235 1.195
H -2.081 1.465 -1.485
S 2.556 -0.328 0.908
O -1.016 0.164 -0.381
H -0.385 1.299 -1.995
C 1.374 0.541 0.044
H -0.790 2.218 -0.520
C -1.059 1.363 -1.140
C 0.184 -0.136 0.136
N -1.589 -2.957 1.402

CSc1ccccc1C(C)(C)C, C11H16S

Rotational constants (GHz): 0.937, 0.845, 0.524

28
CSc1ccccc1C(C)(C)C
C 1.229 1.680 -2.393
C 0.248 1.252 -0.210
H 1.281 -1.606 -1.679
H -0.036 -2.907 -0.594
C -1.407 -1.180 0.978
C -2.108 2.468 0.462
C 0.476 -0.136 -0.339
C 0.863 -0.884 2.037
H -2.634 1.573 0.137
H -1.974 3.146 -0.377
H 0.474 3.191 -1.073
H 1.563 -2.695 0.139
H -1.941 -1.385 0.049
C 0.108 -1.172 0.732
C 0.638 2.132 -1.224
H -2.686 2.966 1.239
C 0.491 -2.593 0.307
H 0.215 -3.278 1.108
H -1.754 -0.234 1.383
S -0.519 2.031 1.201
H 1.940 -0.912 1.865
H 1.520 2.380 -3.163
H 0.617 -1.649 2.776
C 1.085 -0.557 -1.529
H 1.915 -0.066 -3.439
H 0.603 0.083 2.455
H -1.655 -1.966 1.693
C 1.451 0.320 -2.542

N#CCCc1cccc(C2CC2)c1, C12H13N

Rotational constants (GHz): 1.025, 0.663, 0.452

26
N#CCCc1cccc(C2CC2)c1
H 1.174 0.190 -2.587
C -0.543 -0.826 0.946
C 0.139 -0.333 -0.168
H -0.350 0.556 -3.383
C -1.935 -0.899 0.892
H -0.472 -1.633 2.951
C -0.541 0.093 -1.306
H 1.709 0.343 2.024
C -2.625 -0.486 -0.242
C -1.933 0.013 -1.337
H 0.932 2.619 -3.164
H 1.770 -2.672 2.776
C 0.215 0.691 -2.461
H -2.479 -1.282 1.745
C 1.545 -1.871 2.089
H 1.972 -1.982 1.103
C 0.458 2.198 -2.278
C 0.173 -1.250 2.173
H -0.490 2.714 -2.127
H 1.513 -0.346 3.700
N 2.012 2.655 -0.219
H 1.219 -0.261 -0.150
H -2.471 0.336 -2.220
C 1.320 2.474 -1.127
C 1.391 -0.488 2.638
H -3.704 -0.553 -0.269

CN(C)[C@@H]1CO[C@@H](CO)[C@@H](N)C1, C8H18N2O2

Rotational constants (GHz): 2.132, 0.497, 0.471

30
CN(C)[C@@H]1CO[C@@H](CO)[C@@H](N)C1
H 4.043 -0.089 0.199
N 2.161 -1.129 0.888
H 0.004 -0.674 -1.739
C 2.992 1.494 0.312
H -2.043 -0.490 -2.167
O 4.098 0.785 -0.204
H 2.040 -2.133 0.885
H 2.957 1.437 1.402
C -0.640 1.136 0.242
H -3.658 -0.851 -1.572
H 3.118 2.538 0.035
H -1.318 1.623 0.941
H 1.654 -0.772 1.690
H -0.802 1.562 -0.756
C 1.619 -0.546 -0.343
C -0.841 -0.379 0.218
H -4.068 -1.101 0.756
H -3.340 0.457 1.163
H 0.121 -2.078 -0.687
C -3.125 -0.607 0.986
N -2.191 -0.837 -0.102
H -2.730 -1.036 1.906
O 0.674 1.443 0.682
H 2.292 -0.830 -1.154
H -0.640 -0.736 1.232
C 1.662 0.975 -0.227
C 0.200 -0.990 -0.711
H 1.462 1.394 -1.222
H -2.969 0.754 -1.306
C -2.734 -0.319 -1.346

CN(C)[C@@H]1CO[C@@H](CO)[C@H](N)C1, C8H18N2O2

Rotational constants (GHz): 2.037, 0.503, 0.419

30
CN(C)[C@@H]1CO[C@@H](CO)[C@H](N)C1
H 2.401 1.905 0.683
H 1.323 0.161 -1.450
C 0.666 0.388 -0.610
C 1.148 -0.118 3.202
H -1.362 0.112 -3.928
H 1.530 -1.140 3.097
H -1.717 0.883 0.647
H 2.737 0.889 2.852
H -2.524 -1.808 -1.940
C -2.687 -0.719 -1.932
H 0.424 1.456 -0.661
H 0.158 0.501 -3.139
H 1.741 -0.937 0.698
H -0.373 -1.192 -3.242
H 3.315 0.677 0.145
O 2.158 0.775 3.618
H -0.406 -1.474 -0.769
H -3.344 -0.473 -1.103
O -0.640 -0.516 1.731
N -1.437 0.025 -1.851
H -3.200 -0.447 -2.852
H -2.297 -0.795 0.656
H 0.380 -0.127 3.972
C 0.507 0.298 1.888
C -1.411 -0.170 0.599
C -0.709 -0.152 -3.098
N 2.628 0.930 0.843
H 0.209 1.355 1.958
C 1.423 0.109 0.685
C -0.640 -0.396 -0.699

CN(C)[C@@H]1CO[C@H](CO)[C@H](N)C1, C8H18N2O2

Rotational constants (GHz): 1.692, 0.547, 0.518

30
CN(C)[C@@H]1CO[C@H](CO)[C@H](N)C1
C 0.130 0.888 -2.484
C -1.006 0.269 0.389
H 0.915 1.768 1.594
O 0.520 -1.296 -1.451
H -1.556 1.718 -2.805
H -1.998 -1.237 -0.738
H 1.875 -1.581 0.001
H -0.884 -0.937 -2.836
C -1.583 -0.240 -0.923
C 1.447 0.974 2.113
H -0.343 -1.644 1.029
H 1.620 -0.984 3.832
C 1.380 -1.300 2.818
H 0.448 1.535 -1.661
H -3.214 0.966 -0.655
N 0.647 -0.239 2.151
H -3.185 0.243 -2.109
C -0.475 -0.418 -1.967
N -2.602 0.695 -1.415
H 0.761 -2.194 2.875
H 1.013 0.636 -3.069
H 1.658 0.115 -0.439
C 1.133 -0.827 -0.258
H 2.425 0.837 1.629
C 0.105 -0.660 0.862
H -1.785 0.311 1.153
O -0.762 1.575 -3.337
H 2.324 -1.562 2.318
H -0.634 1.285 0.248
H 1.628 1.307 3.135